# Calculated heats of reaction (gas phase, 298.15 K, from a machine-learned potential, ±0.8 kcal/mol)

{"reaction": "CN(C)C1CCC(=O)C(C(C)(C)C)C1 + O (water) ⇌ CN(C)C1CCC(O)(O)C(C(C)(C)C)C1", "reaction_enthalpy_kcal_per_mol": -2.0, "delta_g_kcal_per_mol": 10.0, "log10_k": -7.4}
{"reaction": "CN(C)C1CCC(=O)C(C(F)(F)F)C1 + C (methane) ⇌ CC1CC(N(C)C)CCC1=O + FC(F)F (fluoroform)", "reaction_enthalpy_kcal_per_mol": 4.2, "delta_g_kcal_per_mol": 2.5, "log10_k": -1.8}
{"reaction": "CN(C)C1CCC(=O)C(C2CC2)C1 + CN (methylamine) ⇌ CN=C1CCC(N(C)C)CC1C1CC1 + O (water)", "reaction_enthalpy_kcal_per_mol": 1.4, "delta_g_kcal_per_mol": 2.4, "log10_k": -1.8}